**Enthalpies of isomers of C12H15N5O, computed (gas phase, 298.15 K, from a machine-learned potential, ±1.2 kJ/mol)**

isomer: relative enthalpy (kJ/mol)
O=C(N[C@@H]1C[C@@H]1NCc1cc[nH]c1)c1ncc[nH]1: 2.7
O=C(N[C@@H]1C[C@H]1NCc1cc[nH]c1)c1ncc[nH]1: 0.0